**Reaction enthalpies from bond strengths, computed (gas phase, 298.15 K, bond dissociation enthalpies in kJ/mol, machine-learned potential, ±2 kJ/mol)**

CSCC(C)(C)Cc1ccccc1 + ClCl (chlorine) → CSCC(C)(C)Cc1cccc(Cl)c1 + Cl (hydrogen chloride); broken C-H in CSCC(C)(C)Cc1ccccc1 469.8, Cl-Cl in ClCl (chlorine) 242.0; formed C-Cl in CSCC(C)(C)Cc1cccc(Cl)c1 407.1, H-Cl in Cl (hydrogen chloride) 431.1; ΔH 711.8 - 838.2 = -126.4 kJ/mol

C=CC1CC(NC(C)=O)CO1 + Cl (hydrogen chloride) → C=CC1OCC(NC(C)=O)C1Cl + [H][H] (hydrogen); broken C-H in C=CC1CC(NC(C)=O)CO1 419.2, Cl-H in Cl (hydrogen chloride) 431.1; formed C-Cl in C=CC1OCC(NC(C)=O)C1Cl 349.4, H-H in [H][H] (hydrogen) 435.4; ΔH 850.3 - 784.8 = 65.5 kJ/mol

Cn1nnc(CN)n1 + [H][H] (hydrogen) → Cn1ncnn1 + CN (methylamine); broken C-C in Cn1nnc(CN)n1 442.8, H-H in [H][H] (hydrogen) 435.4; formed C-H in Cn1ncnn1 507.4, C-H in CN (methylamine) 387.8; ΔH 878.2 - 895.2 = -17.0 kJ/mol

O=Cc1cnc(C=O)nc1 + [H][H] (hydrogen) → O=Cc1ncccn1 + C=O (formaldehyde); broken C-C in O=Cc1cnc(C=O)nc1 409.1, H-H in [H][H] (hydrogen) 435.4; formed C-H in O=Cc1ncccn1 479.8, C-H in C=O (formaldehyde) 368.5; ΔH 844.5 - 848.3 = -3.8 kJ/mol

CN(C)c1ccc2cc(F)oc2c1 + [H][H] (hydrogen) → CNC (dimethylamine) + Fc1cc2ccccc2o1; broken N-C in CN(C)c1ccc2cc(F)oc2c1 393.7, H-H in [H][H] (hydrogen) 435.4; formed N-H in CNC (dimethylamine) 392.6, C-H in Fc1cc2ccccc2o1 474.2; ΔH 829.1 - 866.8 = -37.7 kJ/mol

CC(=O)OC1CC(O)OC1=O + CCl (chloromethane) → C (methane) + CC(=O)OC1C(=O)OC(O)C1Cl; broken H-C in CC(=O)OC1CC(O)OC1=O 414.4, C-Cl in CCl (chloromethane) 349.7; formed H-C in C (methane) 438.0, C-Cl in CC(=O)OC1C(=O)OC(O)C1Cl 330.8; ΔH 764.1 - 768.8 = -4.7 kJ/mol